Enthalpies of homolysis, calculated (isolated molecules, 298.15 K, some bonds left out, machine-learned potential, ±1.9 kJ/mol):

[N-]=[N+]=CCC1CCC1:

bond  radicals formed                             enthalpy of homolysis (kJ/mol)
C-C   [CH]=[N+]=[N-] + [CH2]C1CCC1                357
C-C   [CH2]C=[N+]=[N-] + [CH]1CCC1                303
C-H   [N-]=[N+]=[C]CC1CCC1 + hydrogen atom, [H]   398
C-H   [N-]=[N+]=C[CH]C1CCC1 + hydrogen atom, [H]  307
C-H   [N-]=[N+]=CC[C]1CCC1 + hydrogen atom, [H]   413
C-H   [N-]=[N+]=CCC1[CH]CC1 + hydrogen atom, [H]  419
C-H   [N-]=[N+]=CCC1C[CH]C1 + hydrogen atom, [H]  418

NC1CCN(Br)C1:

bond  radicals formed                       enthalpy of homolysis (kJ/mol)
C-N   amino radical, [NH2] + BrN1C[CH]CC1   356
Br-N  NC1CC[N]C1 + bromine atom, [Br]       189
N-H   [NH]C1CCN(Br)C1 + hydrogen atom, [H]  421
C-H   N[C]1CCN(Br)C1 + hydrogen atom, [H]   382
C-H   NC1[CH]CN(Br)C1 + hydrogen atom, [H]  414

CS(=O)CC1CC1:

bond  radicals formed                        enthalpy of homolysis (kJ/mol)
C-S   methyl radical, [CH3] + O=[S]CC1CC1    228
C-S   C[S]=O + [CH2]C1CC1                    216
C-C   [CH2]S(C)=O + [CH]1CC1                 414
C-H   [CH2]S(=O)CC1CC1 + hydrogen atom, [H]  423
C-H   CS(=O)[CH]C1CC1 + hydrogen atom, [H]   403
C-H   CS(=O)C[C]1CC1 + hydrogen atom, [H]    442
C-H   CS(=O)CC1[CH]C1 + hydrogen atom, [H]   456

NCC(=O)CCC=O:

bond  radicals formed                         enthalpy of homolysis (kJ/mol)
C-N   amino radical, [NH2] + [CH2]C(=O)CCC=O  340
C-C   [CH2]N + O=[C]CCC=O                     330
C-C   NC[C]=O + [CH2]CC=O                     356
C-C   [CH2]C(=O)CN + [CH2]C=O                 331
C-C   [CH2]CC(=O)CN + formyl radical, [CH]=O  357
N-H   [NH]CC(=O)CCC=O + hydrogen atom, [H]    420
C-H   N[CH]C(=O)CCC=O + hydrogen atom, [H]    326
C-H   NCC(=O)[CH]CC=O + hydrogen atom, [H]    395
C-H   NCC(=O)C[CH]C=O + hydrogen atom, [H]    388
C-H   NCC(=O)CC[C]=O + hydrogen atom, [H]     378